**Calculated bonds broken and formed (gas phase, 298.15 K, bond dissociation enthalpies in kJ/mol, machine-learned potential, ±3 kJ/mol)**

CCc1ccc(Cc2ccccc2)[nH]1 + C (methane) → Cc1ccccc1 (toluene) + CCc1ccc(C)[nH]1
Broken: C-C in CCc1ccc(Cc2ccccc2)[nH]1 368.3, C-H in C (methane) 438.0
Formed: C-C in Cc1ccccc1 (toluene) 431.1, C-H in CCc1ccc(C)[nH]1 360.7
ΔH = 806.3 - 791.8 = 14.5 kJ/mol